Conformers (calculated, isolated molecules, atoms numbered as in the SMILES, hydrogens last, machine-learned potential, ±0.1 kcal/mol)

COC(=O)[C@@]1(Cl)CCCN[C@@]1(F)S(=O)(=O)CN(C)CSC

| conformer | shape | relative energy (kcal/mol) |
| --- | --- | --- |
| 1 | C1-O2-C3-O4 -7°; O2-C3-C5-Cl6 59°; N10-C11-S13-O14 -175°; C11-S13-C16-N17 -160°; S13-C16-N17-C18 -60°; C3 on C5 equatorial; Cl6 on C5 axial; F12 on C11 equatorial; S13 on C11 axial | 0.00 |
| 2 | C1-O2-C3-O4 -6°; O2-C3-C5-Cl6 -26°; N10-C11-S13-O14 -8°; C11-S13-C16-N17 -160°; S13-C16-N17-C18 -56°; C3 on C5 axial; Cl6 on C5 equatorial; F12 on C11 axial; S13 on C11 equatorial | 0.40 |
| 3 | C1-O2-C3-O4 -2°; O2-C3-C5-Cl6 -72°; N10-C11-S13-O14 110°; C11-S13-C16-N17 -154°; S13-C16-N17-C18 -57°; hydrogen bond N10-H···O15 2.10 Å | 0.84 |
| 4 | C1-O2-C3-O4 -7°; O2-C3-C5-Cl6 55°; N10-C11-S13-O14 -167°; C11-S13-C16-N17 94°; S13-C16-N17-C18 87°; C3 on C5 equatorial; Cl6 on C5 axial; F12 on C11 equatorial; S13 on C11 axial | 0.89 |
| 5 | C1-O2-C3-O4 -6°; O2-C3-C5-Cl6 -25°; N10-C11-S13-O14 -8°; C11-S13-C16-N17 -162°; S13-C16-N17-C18 -64°; C3 on C5 axial; Cl6 on C5 equatorial; F12 on C11 axial; S13 on C11 equatorial | 2.52 |

COC(=O)[C@@]1(Cl)CCCN[C@]1(F)S(=O)(=O)CN(C)CSC

| conformer | shape | relative energy (kcal/mol) |
| --- | --- | --- |
| 1 | C1-O2-C3-O4 -6°; O2-C3-C5-Cl6 -13°; N10-C11-S13-O14 -23°; C11-S13-C16-N17 -66°; S13-C16-N17-C18 -88°; C3 on C5 equatorial; Cl6 on C5 axial; F12 on C11 axial; S13 on C11 equatorial | 0.00 |
| 2 | C1-O2-C3-O4 7°; O2-C3-C5-Cl6 169°; N10-C11-S13-O14 -166°; C11-S13-C16-N17 84°; S13-C16-N17-C18 88°; C3 on C5 equatorial; Cl6 on C5 axial; F12 on C11 axial; S13 on C11 equatorial | 0.31 |
| 3 | C1-O2-C3-O4 -3°; O2-C3-C5-Cl6 -76°; N10-C11-S13-O14 -94°; C11-S13-C16-N17 177°; S13-C16-N17-C18 65°; C3 on C5 axial; Cl6 on C5 equatorial; F12 on C11 equatorial; S13 on C11 axial | 0.50 |
| 4 | C1-O2-C3-O4 8°; O2-C3-C5-Cl6 -159°; N10-C11-S13-O14 166°; C11-S13-C16-N17 71°; S13-C16-N17-C18 82°; C3 on C5 equatorial; Cl6 on C5 axial; F12 on C11 axial; S13 on C11 equatorial; hydrogen bond N10-H···O15 2.25 Å | 1.06 |
| 5 | C1-O2-C3-O4 -1°; O2-C3-C5-Cl6 -36°; N10-C11-S13-O14 149°; C11-S13-C16-N17 -88°; S13-C16-N17-C18 -88°; C3 on C5 axial; Cl6 on C5 equatorial; F12 on C11 equatorial; S13 on C11 axial; hydrogen bond N10-H···O4 2.16 Å | 2.02 |

COC(=O)[C@@]1(Cl)CNCC1(Cl)Cl

| conformer | shape | relative energy (kcal/mol) |
| --- | --- | --- |
| 1 | C1-O2-C3-O4 -1°; O2-C3-C5-Cl6 67° | 0.00 |
| 2 | C1-O2-C3-O4 -1°; O2-C3-C5-Cl6 68° | 0.88 |
| 3 | C1-O2-C3-O4 -2°; O2-C3-C5-Cl6 -95° | 1.68 |
| 4 | C1-O2-C3-O4 -3°; O2-C3-C5-Cl6 24° | 2.03 |
| 5 | C1-O2-C3-O4 -2°; O2-C3-C5-Cl6 24° | 2.29 |

COC(=O)[C@@]1(Cl)CSCC[C@@H]2CCCN[C@@H]21

| conformer | shape | relative energy (kcal/mol) |
| --- | --- | --- |
| 1 | C1-O2-C3-O4 1°; O2-C3-C5-Cl6 67°; C10 on C11 axial; C5 on C16 equatorial | 0.00 |
| 2 | C1-O2-C3-O4 0°; O2-C3-C5-Cl6 33°; C10 on C11 axial; C5 on C16 equatorial | 1.50 |
| 3 | C1-O2-C3-O4 1°; O2-C3-C5-Cl6 178°; C10 on C11 axial; C5 on C16 equatorial | 1.54 |
| 4 | C1-O2-C3-O4 2°; O2-C3-C5-Cl6 -177°; C10 on C11 axial; C5 on C16 equatorial | 2.10 |
| 5 | C1-O2-C3-O4 8°; O2-C3-C5-Cl6 -176° | 2.87 |

COC(=O)[C@@]1(Cl)CSCC[C@H]2CCCN[C@@H]21

| conformer | shape | relative energy (kcal/mol) |
| --- | --- | --- |
| 1 | C1-O2-C3-O4 -3°; O2-C3-C5-Cl6 -4°; C10 on C11 equatorial; C5 on C16 equatorial | 0.00 |
| 2 | C1-O2-C3-O4 3°; O2-C3-C5-Cl6 173° | 0.94 |
| 3 | C1-O2-C3-O4 -2°; O2-C3-C5-Cl6 -26° | 1.25 |
| 4 | C1-O2-C3-O4 1°; O2-C3-C5-Cl6 83°; C10 on C11 equatorial; C5 on C16 equatorial | 2.92 |
| 5 | C1-O2-C3-O4 -1°; O2-C3-C5-Cl6 -33°; hydrogen bond N15-H···O4 2.19 Å | 3.71 |

COC(=O)[C@@]1(Cl)CSCC[C@H]2CCCN[C@H]21

| conformer | shape | relative energy (kcal/mol) |
| --- | --- | --- |
| 1 | C1-O2-C3-O4 -3°; O2-C3-C5-Cl6 -71°; C10 on C11 axial; C5 on C16 equatorial; hydrogen bond N15-H···O4 2.23 Å | 0.00 |
| 2 | C1-O2-C3-O4 4°; O2-C3-C5-Cl6 75°; C10 on C11 axial; C5 on C16 equatorial | 0.47 |
| 3 | C1-O2-C3-O4 4°; O2-C3-C5-Cl6 76°; C10 on C11 axial; C5 on C16 equatorial | 0.53 |